**Conformers of OCC1=C[C@@H]1Cl, computed (gas phase, atoms numbered as in the SMILES, hydrogens last, ±0.004 eV)**

conformer  shape                                 ΔE (eV)
1          H7-O1-C2-C3 61°; O1-C2-C3-C4 -2°      0.000
2          H7-O1-C2-C3 -62°; O1-C2-C3-C4 -149°   0.021
3          H7-O1-C2-C3 177°; O1-C2-C3-C4 -4°     0.041
4          H7-O1-C2-C3 64°; O1-C2-C3-C4 -136°    0.054
5          H7-O1-C2-C3 -168°; O1-C2-C3-C4 -140°  0.074